Computed enthalpies of isomers (gas phase, 298.15 K)

C13H19N3O3S (±0.3 kcal/mol)

isomer,relative enthalpy (kcal/mol)
CO[C@]12CCC[C@H]1CC[C@@H]2NS(=O)(=O)c1cccnn1,0.0
CO[C@]12CCC[C@H]1CC[C@H]2NS(=O)(=O)c1cccnn1,1.1
CO[C@]12CCC[C@@H]1CC[C@H]2NS(=O)(=O)c1cccnn1,9.1
CO[C@]12CCC[C@@H]1CC[C@@H]2NS(=O)(=O)c1cccnn1,9.2

C3H3FN2 (±0.3 kcal/mol)

isomer,relative enthalpy (kcal/mol)
Fc1cnc[nH]1,0.0
Fc1cc[nH]n1,6.0
N#CC/N=C\F,11.0
N#CC(=N)CF,13.0
N#C[C@H]1N[C@@H]1F,25.9

C14H16O3 (±0.3 kcal/mol)

isomer,relative enthalpy (kcal/mol)
COC(=O)CC(=O)/C=C/CCc1ccccc1,0.0
COC(=O)CC(=O)/C=C\CCc1ccccc1,2.7

C8H14N2O2 (±0.2 kcal/mol)

isomer,relative enthalpy (kcal/mol)
C=C[C@H](O/C=C\N(C)C)C(N)=O,0.0
C=C[C@H](O/C=C/N(C)C)C(N)=O,1.7

C10H10 (±0.5 kcal/mol)

isomer,relative enthalpy (kcal/mol)
C#Cc1cccc(CC)c1,0.0
C=C[C@H]1C=CC2=CC=C[C@@H]21,15.2
Cc1ccc(C2=CC2)cc1,16.1
C1=CC1Cc1ccccc1,24.0
C#CC[C@@H]1[C@H]2C=CC=C[C@H]21,39.2

C8H11F3O4 (±0.2 kcal/mol)

isomer,relative enthalpy (kcal/mol)
COC(=O)[C@H]1CCCO[C@H]1OC(F)(F)F,0.0
COC(=O)[C@H]1CCCO[C@@H]1OC(F)(F)F,2.2

C9H11F (±0.2 kcal/mol)

isomer,relative enthalpy (kcal/mol)
C#C[C@H](C=C)C[C@H](F)C=C,0.0
C#C[C@H](C=C)C[C@@H](F)C=C,0.7

C9H10S (±0.2 kcal/mol)

isomer,relative enthalpy (kcal/mol)
C/C=C/c1cccc(S)c1,0.0
C/C=C\c1cccc(S)c1,1.9